Calculated positions (Å) and forces (eV/Å, ±0.009), one bond to hydrogen stretched or pressed. Atoms in the order of the SMILES, hydrogens last

| molecule | bond | relaxed length (Å) | length (Å) | force on H, away from its neighbour (eV/Å) | energy above the relaxed shape (eV) |
| --- | --- | --- | --- | --- | --- |
| CC(=O)C(=O)/C=C/[C@@H](O)C=O | C1–H13 | 1.089 | 1.306 | -4.006 | 0.532 |
| O=C/C=C\C=C/Br | C2–H8 | 1.103 | 1.015 | 3.457 | 0.139 |
| [SiH3][C@@H]1C[C@@H]1S | C2–H9 | 1.083 | 1.300 | -4.012 | 0.535 |
| C=C(C)c1cccc(CCCl)c1 | C10–H24 | 1.087 | 1.304 | -3.969 | 0.530 |
| C=C(C)/C=C/N(C)C[N+](=O)[O-] | C7–H21 | 1.089 | 0.959 | 6.379 | 0.363 |
| C=CC[C@@H]1O[C@@H]1OC(C)=O | C2–H13 | 1.084 | 0.997 | 3.851 | 0.154 |

## CC(=O)C(=O)/C=C/[C@@H](O)C=O

{"atoms": ["C", "C", "O", "C", "O", "C", "C", "C", "O", "C", "O", "H", "H", "H", "H", "H", "H", "H", "H"],
 "positions": [[0.358, 0.47, -3.808], [0.332, 0.914, -2.379], [0.36, 2.071, -2.024], [0.26, -0.2, -1.323], [0.218, -1.358, -1.69], [0.246, 0.225, 0.091], [0.164, -0.695, 1.054], [0.147, -0.37, 2.516], [0.321, 0.987, 2.775], [-1.153, -0.865, 3.123], [-1.868, -0.127, 3.753], [-0.547, -0.093, -4.034], [1.361, -0.343, -4.004], [0.436, 1.339, -4.453], [0.31, 1.278, 0.315], [0.114, -1.744, 0.78], [0.944, -0.959, 2.995], [-0.433, 1.259, 3.315], [-1.405, -1.924, 2.965]],
 "forces": [[2.634, -2.083, -0.519], [0.178, -0.166, -0.002], [-0.009, 0.022, -0.055], [-0.018, -0.071, -0.019], [-0.014, 0.031, 0.037], [-0.001, 0.006, 0.006], [0.009, 0.023, 0.001], [-0.006, -0.016, -0.018], [-0.014, 0.004, 0.014], [0.001, 0.032, 0.018], [0.006, -0.011, -0.009], [0.155, -0.15, -0.031], [-3.074, 2.493, 0.617], [0.146, -0.09, -0.033], [0.0, 0.002, 0.005], [-0.003, -0.009, -0.005], [0.007, 0.003, 0.009], [0.01, -0.005, -0.011], [-0.004, -0.014, -0.004]]}

## O=C/C=C\C=C/Br

{"atoms": ["O", "C", "C", "C", "C", "C", "Br", "H", "H", "H", "H", "H"],
 "positions": [[1.943, 1.063, -0.988], [1.871, 1.172, 0.219], [0.805, 0.624, 1.073], [-0.269, -0.083, 0.663], [-0.578, -0.441, -0.703], [-1.654, -1.144, -1.08], [-2.972, -1.799, 0.091], [2.592, 1.681, 0.721], [0.916, 0.824, 2.131], [-0.969, -0.418, 1.418], [0.104, -0.124, -1.479], [-1.853, -1.397, -2.109]],
 "forces": [[-0.027, -0.053, -0.295], [-2.354, -1.627, -1.364], [-0.087, -0.054, -0.038], [0.031, 0.024, 0.023], [-0.027, -0.019, 0.003], [0.019, 0.005, -0.027], [0.0, -0.001, 0.002], [2.471, 1.737, 1.681], [-0.005, -0.005, -0.01], [-0.018, -0.011, 0.002], [0.002, 0.0, 0.005], [-0.004, 0.004, 0.018]]}

## [SiH3][C@@H]1C[C@@H]1S

{"atoms": ["Si", "C", "C", "C", "S", "H", "H", "H", "H", "H", "H", "H", "H"],
 "positions": [[0.663, 1.527, -0.399], [-0.158, 0.26, 0.686], [0.474, -1.098, 0.904], [-0.792, -0.991, 0.116], [-0.681, -1.351, -1.625], [1.813, 0.946, -1.114], [-0.289, 2.091, -1.376], [1.145, 2.624, 0.466], [-0.792, 0.735, 1.717], [0.413, -1.541, 1.886], [1.381, -1.317, 0.357], [-1.692, -1.342, 0.596], [-1.59, -0.462, -2.043]],
 "forces": [[-0.066, 0.091, 0.12], [-1.79, 1.313, 2.874], [-0.051, 0.014, 0.144], [-0.08, 0.035, 0.086], [0.019, 0.037, 0.001], [-0.002, -0.024, 0.005], [-0.006, -0.011, 0.001], [0.008, -0.004, -0.016], [1.962, -1.45, -3.185], [0.003, -0.014, -0.016], [0.024, 0.031, -0.004], [-0.007, -0.015, -0.005], [-0.015, -0.001, -0.003]]}

## C=C(C)c1cccc(CCCl)c1

{"atoms": ["C", "C", "C", "C", "C", "C", "C", "C", "C", "C", "Cl", "C", "H", "H", "H", "H", "H", "H", "H", "H", "H", "H", "H", "H", "H"],
 "positions": [[-1.347, -2.44, -1.1], [-0.705, -1.452, -1.734], [-0.624, -1.426, -3.235], [-0.037, -0.358, -0.992], [1.071, 0.302, -1.531], [1.705, 1.317, -0.824], [1.236, 1.699, 0.426], [0.12, 1.068, 0.978], [-0.372, 1.449, 2.348], [0.358, 0.633, 3.402], [-0.192, 1.064, 5.047], [-0.502, 0.051, 0.262], [-1.845, -3.223, -1.655], [-1.375, -2.503, -0.021], [0.397, -1.598, -3.578], [-1.255, -2.201, -3.664], [-0.939, -0.458, -3.627], [1.448, 0.02, -2.503], [2.562, 1.816, -1.254], [1.723, 2.5, 0.968], [-1.443, 1.266, 2.435], [-0.201, 2.509, 2.536], [0.173, -0.43, 3.274], [1.643, 0.85, 3.362], [-1.388, -0.415, 0.676]],
 "forces": [[0.007, 0.001, 0.037], [-0.002, 0.011, -0.013], [-0.021, 0.015, -0.004], [0.015, -0.011, -0.03], [-0.006, -0.009, 0.002], [-0.027, 0.021, 0.032], [0.012, 0.01, -0.022], [0.02, 0.021, 0.01], [0.231, 0.045, 0.001], [3.43, 0.706, 0.005], [0.064, -0.019, -0.1], [-0.039, -0.03, 0.014], [-0.004, -0.009, -0.007], [-0.004, 0.001, -0.02], [0.001, -0.002, -0.002], [0.013, 0.004, 0.007], [0.009, -0.016, 0.006], [-0.003, -0.002, -0.003], [0.008, -0.001, -0.002], [-0.002, -0.014, 0.003], [0.0, -0.033, 0.033], [-0.012, -0.002, -0.001], [0.205, 0.013, 0.014], [-3.906, -0.709, 0.045], [0.013, 0.007, -0.006]]}

## C=C(C)/C=C/N(C)C[N+](=O)[O-]

{"atoms": ["C", "C", "C", "C", "C", "N", "C", "C", "N", "O", "O", "H", "H", "H", "H", "H", "H", "H", "H", "H", "H", "H", "H"],
 "positions": [[-0.783, 0.063, -3.381], [0.021, -0.094, -2.319], [1.377, -0.721, -2.459], [-0.416, 0.342, -0.997], [0.337, 0.223, 0.109], [-0.004, 0.681, 1.376], [-1.33, 1.221, 1.581], [0.66, 0.123, 2.472], [0.124, -1.26, 2.909], [0.707, -1.774, 3.848], [-0.823, -1.725, 2.305], [-1.762, 0.511, -3.28], [-0.476, -0.255, -4.367], [1.456, -1.624, -1.851], [2.162, -0.037, -2.135], [1.568, -0.992, -3.495], [-1.403, 0.779, -0.936], [1.318, -0.234, 0.063], [-2.105, 0.476, 1.389], [-1.482, 2.073, 0.92], [-1.406, 1.522, 2.488], [1.71, -0.064, 2.267], [0.559, 0.725, 3.37]],
 "forces": [[-0.012, 0.006, 0.002], [0.017, -0.006, 0.039], [-0.017, -0.024, -0.016], [0.012, -0.008, -0.017], [0.037, -0.021, 0.013], [0.047, -0.052, -0.138], [0.434, -1.883, -5.723], [-0.018, 0.015, -0.013], [0.04, 0.033, 0.004], [-0.001, -0.015, 0.01], [-0.041, -0.03, -0.021], [0.004, 0.002, -0.003], [0.0, -0.005, -0.01], [-0.003, 0.012, -0.001], [0.017, 0.014, 0.006], [-0.003, 0.002, 0.002], [-0.011, 0.003, 0.002], [-0.016, 0.011, -0.004], [0.007, -0.023, -0.108], [-0.001, -0.04, -0.089], [-0.488, 1.996, 6.039], [-0.005, 0.005, 0.002], [0.001, 0.009, 0.022]]}

## C=CC[C@@H]1O[C@@H]1OC(C)=O

{"atoms": ["C", "C", "C", "C", "O", "C", "O", "C", "C", "O", "H", "H", "H", "H", "H", "H", "H", "H", "H", "H"],
 "positions": [[-0.666, 0.436, -3.476], [-0.538, 0.226, -2.167], [0.65, -0.429, -1.529], [1.373, 0.547, -0.642], [2.158, 0.0, 0.443], [1.006, 0.734, 0.751], [-0.082, -0.011, 1.218], [-0.18, -0.093, 2.576], [-1.348, -0.942, 2.967], [0.586, 0.45, 3.322], [-1.542, 0.919, -3.884], [0.101, 0.122, -4.17], [-1.258, 0.526, -1.546], [0.337, -1.278, -0.922], [1.335, -0.793, -2.295], [1.853, 1.377, -1.149], [1.159, 1.654, 1.295], [-1.505, -0.869, 4.037], [-2.237, -0.629, 2.425], [-1.139, -1.975, 2.695]],
 "forces": [[0.053, -0.027, -0.015], [2.674, -1.107, -2.302], [0.037, -0.024, -0.069], [-0.006, -0.005, -0.002], [0.003, 0.016, 0.002], [0.003, -0.033, -0.004], [0.005, 0.014, 0.009], [-0.008, 0.0, -0.01], [0.012, -0.011, 0.012], [-0.002, 0.0, 0.001], [0.004, -0.001, 0.0], [0.004, 0.003, -0.031], [-2.789, 1.157, 2.39], [0.004, 0.002, 0.007], [0.005, -0.005, 0.016], [0.005, -0.001, -0.001], [0.006, 0.012, 0.01], [0.003, -0.002, -0.008], [-0.012, 0.007, -0.003], [0.001, 0.002, -0.002]]}